## Computed reaction enthalpies from bond strengths (gas phase, 298.15 K, bond dissociation enthalpies in kcal/mol, from a machine-learned potential, ±0.5 kcal/mol)

CN=CCC(=O)OC + hydrogen peroxide (OO) -> water (O) + CN=CCC(=O)OCO
Broken: H-C in CN=CCC(=O)OC 99.6, O-O in hydrogen peroxide (OO) 50.1
Formed: H-O in water (O) 118.6, C-O in CN=CCC(=O)OCO 100.7
ΔH = 149.7 - 219.3 = -69.6 kcal/mol

CN=CCC(F)(F)F + bromine (BrBr) -> hydrogen bromide (Br) + FC(F)(F)CC=NCBr
Broken: H-C in CN=CCC(F)(F)F 89.0, Br-Br in bromine (BrBr) 46.0
Formed: H-Br in hydrogen bromide (Br) 87.2, C-Br in FC(F)(F)CC=NCBr 57.1
ΔH = 135.0 - 144.3 = -9.3 kcal/mol